Proton affinities (calculated, isolated molecules, 298.15 K, ±0.02 eV)

CC(=O)OCC=CC[N+](=O)[O-]:

ion formed: atom; proton affinity (eV)
- CC(=[OH+])OCC=CC[N+](=O)[O-]: O; 8.817
- CC(=O)[OH+]CC=CC[N+](=O)[O-]: O; 8.317

CC(C)(C)CC=CCC(=O)N=[N+]=[N-]:

- CC(C)(C)CC=CCC(=[OH+])N=[N+]=[N-]: O; 8.804

CC(C)(C)CC=CCC(=O)O:

- CC(C)(C)CC=CCC(O)=[OH+]: O; 8.658

CC(C)(C)CC=CCC(N)=O:

- CC(C)(C)CC=CCC(N)=[OH+]: O; 9.356

CC(C)(C)CC=CCC=O:

- CC(C)(C)CC=CCC=[OH+]: O; 8.545

CC(C)(C)CC=CCN[N+](=O)[O-]:

- CC(C)(C)CC=CC[NH2+][N+](=O)[O-]: N; 8.367

CC(C)(C)CC=CCP(=O)(O)O:

- CC(C)(C)CC=CCP(O)(O)=[OH+]: O; 9.153
- CC(C)(C)CC=CCP(=O)(O)[OH2+]: O; 7.798

CC(C)CC=CCC(=O)N=[N+]=[N-]:

- CC(C)CC=CCC(=[OH+])N=[N+]=[N-]: O; 8.735